**Bond strengths (calculated, isolated molecules, 298.15 K, ±0.6 kcal/mol)**

CC(C)c1ccc2ccc(O)cc2n1:

| bond | radicals formed | bond dissociation enthalpy (kcal/mol) |
| --- | --- | --- |
| C-H | CC(C)c1ccc2ccc(O)[c]c2n1 + hydrogen atom ([H]) | 115.8 |
| C-H | CC(C)c1ccc2c[c]c(O)cc2n1 + hydrogen atom ([H]) | 114.4 |
| C-H | CC(C)c1ccc2[c]cc(O)cc2n1 + hydrogen atom ([H]) | 113.0 |
| C-H | CC(C)c1[c]cc2ccc(O)cc2n1 + hydrogen atom ([H]) | 112.9 |
| C-O | CC(C)c1ccc2cc[c]cc2n1 + hydroxyl radical ([OH]) | 112.3 |
| C-H | CC(C)c1c[c]c2ccc(O)cc2n1 + hydrogen atom ([H]) | 112.1 |
| C-H | [CH2]C(C)c1ccc2ccc(O)cc2n1 + hydrogen atom ([H]) | 102.2 |
| C-C | isopropyl radical (C[CH]C) + Oc1ccc2cc[c]nc2c1 | 96.9 |
| O-H | CC(C)c1ccc2ccc([O])cc2n1 + hydrogen atom ([H]) | 87.5 |
| C-H | C[C](C)c1ccc2ccc(O)cc2n1 + hydrogen atom ([H]) | 86.0 |
| C-C | methyl radical ([CH3]) + C[CH]c1ccc2ccc(O)cc2n1 | 76.5 |

CC(C)c1ccc2ccc(O)nc2c1:

| bond | radicals formed | bond dissociation enthalpy (kcal/mol) |
| --- | --- | --- |
| C-O | CC(C)c1ccc2cc[c]nc2c1 + hydroxyl radical ([OH]) | 114.9 |
| C-H | CC(C)c1ccc2c[c]c(O)nc2c1 + hydrogen atom ([H]) | 114.8 |
| C-H | CC(C)c1[c]c2nc(O)ccc2cc1 + hydrogen atom ([H]) | 114.6 |
| C-H | CC(C)c1ccc2[c]cc(O)nc2c1 + hydrogen atom ([H]) | 112.9 |
| C-H | CC(C)c1c[c]c2ccc(O)nc2c1 + hydrogen atom ([H]) | 112.6 |
| C-H | CC(C)c1[c]cc2ccc(O)nc2c1 + hydrogen atom ([H]) | 112.5 |
| C-H | [CH2]C(C)c1ccc2ccc(O)nc2c1 + hydrogen atom ([H]) | 101.6 |
| C-C | isopropyl radical (C[CH]C) + Oc1ccc2cc[c]cc2n1 | 101.2 |
| O-H | CC(C)c1ccc2ccc([O])nc2c1 + hydrogen atom ([H]) | 96.9 |
| C-H | C[C](C)c1ccc2ccc(O)nc2c1 + hydrogen atom ([H]) | 91.5 |
| C-C | methyl radical ([CH3]) + C[CH]c1ccc2ccc(O)nc2c1 | 75.8 |

CC(C)c1ccc2ccc(S(C)(=O)=O)nc2c1:

| bond | radicals formed | bond dissociation enthalpy (kcal/mol) |
| --- | --- | --- |
| C-H | CC(C)c1ccc2c[c]c(S(C)(=O)=O)nc2c1 + hydrogen atom ([H]) | 115.8 |
| C-H | CC(C)c1[c]c2nc(S(C)(=O)=O)ccc2cc1 + hydrogen atom ([H]) | 114.6 |
| C-H | CC(C)c1c[c]c2ccc(S(C)(=O)=O)nc2c1 + hydrogen atom ([H]) | 113.0 |
| C-H | CC(C)c1ccc2[c]cc(S(C)(=O)=O)nc2c1 + hydrogen atom ([H]) | 112.8 |
| C-H | CC(C)c1[c]cc2ccc(S(C)(=O)=O)nc2c1 + hydrogen atom ([H]) | 112.4 |
| C-H | [CH2]S(=O)(=O)c1ccc2ccc(C(C)C)cc2n1 + hydrogen atom ([H]) | 104.7 |
| C-C | isopropyl radical (C[CH]C) + CS(=O)(=O)c1ccc2cc[c]cc2n1 | 102.0 |
| C-H | [CH2]C(C)c1ccc2ccc(S(C)(=O)=O)nc2c1 + hydrogen atom ([H]) | 101.7 |
| C-H | C[C](C)c1ccc2ccc(S(C)(=O)=O)nc2c1 + hydrogen atom ([H]) | 85.9 |
| C-S | CC(C)c1ccc2cc[c]nc2c1 + C[S](=O)=O | 75.8 |
| C-C | methyl radical ([CH3]) + C[CH]c1ccc2ccc(S(C)(=O)=O)nc2c1 | 75.7 |
| C-S | CC(C)c1ccc2ccc([S](=O)=O)nc2c1 + methyl radical ([CH3]) | 72.7 |

CC(C)c1ccc2ccc(S)cc2n1:

| bond | radicals formed | bond dissociation enthalpy (kcal/mol) |
| --- | --- | --- |
| C-H | CC(C)c1ccc2ccc(S)[c]c2n1 + hydrogen atom ([H]) | 115.0 |
| C-H | CC(C)c1ccc2c[c]c(S)cc2n1 + hydrogen atom ([H]) | 113.7 |
| C-H | CC(C)c1ccc2[c]cc(S)cc2n1 + hydrogen atom ([H]) | 112.8 |
| C-H | CC(C)c1[c]cc2ccc(S)cc2n1 + hydrogen atom ([H]) | 112.8 |
| C-H | CC(C)c1c[c]c2ccc(S)cc2n1 + hydrogen atom ([H]) | 112.2 |
| C-H | [CH2]C(C)c1ccc2ccc(S)cc2n1 + hydrogen atom ([H]) | 101.9 |
| C-C | isopropyl radical (C[CH]C) + Sc1ccc2cc[c]nc2c1 | 97.0 |
| C-S | CC(C)c1ccc2cc[c]cc2n1 + sulfanyl radical ([SH]) | 88.1 |
| C-H | C[C](C)c1ccc2ccc(S)cc2n1 + hydrogen atom ([H]) | 85.9 |
| S-H | CC(C)c1ccc2ccc([S])cc2n1 + hydrogen atom ([H]) | 80.8 |
| C-C | methyl radical ([CH3]) + C[CH]c1ccc2ccc(S)cc2n1 | 76.4 |

CC(C)c1ccc2ccccc2n1:

| bond | radicals formed | bond dissociation enthalpy (kcal/mol) |
| --- | --- | --- |
| C-H | CC(C)c1ccc2ccc[c]c2n1 + hydrogen atom ([H]) | 114.8 |
| C-H | CC(C)c1ccc2c[c]ccc2n1 + hydrogen atom ([H]) | 113.0 |
| C-H | CC(C)c1ccc2[c]cccc2n1 + hydrogen atom ([H]) | 112.7 |
| C-H | CC(C)c1ccc2cc[c]cc2n1 + hydrogen atom ([H]) | 112.6 |
| C-H | CC(C)c1[c]cc2ccccc2n1 + hydrogen atom ([H]) | 112.5 |
| C-H | CC(C)c1c[c]c2ccccc2n1 + hydrogen atom ([H]) | 112.1 |
| C-H | [CH2]C(C)c1ccc2ccccc2n1 + hydrogen atom ([H]) | 101.8 |
| C-C | isopropyl radical (C[CH]C) + [c]1ccc2ccccc2n1 | 96.9 |
| C-H | C[C](C)c1ccc2ccccc2n1 + hydrogen atom ([H]) | 85.9 |
| C-C | methyl radical ([CH3]) + C[CH]c1ccc2ccccc2n1 | 76.3 |

CCc1ccc2ccc(-c3ccccc3)cc2n1:

| bond | radicals formed | bond dissociation enthalpy (kcal/mol) |
| --- | --- | --- |
| C-C | CCc1ccc2cc[c]cc2n1 + phenyl radical ([c]1ccccc1) | 118.2 |
| C-H | CCc1ccc2ccc(-c3ccccc3)[c]c2n1 + hydrogen atom ([H]) | 114.7 |
| C-H | CCc1ccc2ccc(-c3cc[c]cc3)cc2n1 + hydrogen atom ([H]) | 112.9 |
| C-H | CCc1[c]cc2ccc(-c3ccccc3)cc2n1 + hydrogen atom ([H]) | 112.7 |
| C-H | CCc1ccc2c[c]c(-c3ccccc3)cc2n1 + hydrogen atom ([H]) | 112.7 |
| C-H | CCc1ccc2[c]cc(-c3ccccc3)cc2n1 + hydrogen atom ([H]) | 112.7 |
| C-H | CCc1ccc2ccc(-c3c[c]ccc3)cc2n1 + hydrogen atom ([H]) | 112.6 |
| C-H | CCc1ccc2ccc(-c3[c]cccc3)cc2n1 + hydrogen atom ([H]) | 112.3 |
| C-H | CCc1c[c]c2ccc(-c3ccccc3)cc2n1 + hydrogen atom ([H]) | 112.2 |
| C-H | [CH2]Cc1ccc2ccc(-c3ccccc3)cc2n1 + hydrogen atom ([H]) | 101.6 |
| C-C | ethyl radical ([CH2]C) + [c]1ccc2ccc(-c3ccccc3)cc2n1 | 97.9 |
| C-H | C[CH]c1ccc2ccc(-c3ccccc3)cc2n1 + hydrogen atom ([H]) | 86.8 |
| C-C | methyl radical ([CH3]) + [CH2]c1ccc2ccc(-c3ccccc3)cc2n1 | 78.5 |

CCc1ccc2ccc(C(=O)O)cc2n1:

| bond | radicals formed | bond dissociation enthalpy (kcal/mol) |
| --- | --- | --- |
| C-H | CCc1ccc2ccc(C(=O)O)[c]c2n1 + hydrogen atom ([H]) | 116.0 |
| C-H | CCc1ccc2c[c]c(C(=O)O)cc2n1 + hydrogen atom ([H]) | 114.7 |
| C-H | CCc1ccc2[c]cc(C(=O)O)cc2n1 + hydrogen atom ([H]) | 113.1 |
| C-H | CCc1[c]cc2ccc(C(=O)O)cc2n1 + hydrogen atom ([H]) | 112.8 |
| C-H | CCc1c[c]c2ccc(C(=O)O)cc2n1 + hydrogen atom ([H]) | 112.4 |
| O-H | CCc1ccc2ccc(C([O])=O)cc2n1 + hydrogen atom ([H]) | 109.6 |
| C-O | CCc1ccc2ccc([C]=O)cc2n1 + hydroxyl radical ([OH]) | 109.4 |
| C-C | CCc1ccc2cc[c]cc2n1 + O=[C]O | 106.7 |
| C-H | [CH2]Cc1ccc2ccc(C(=O)O)cc2n1 + hydrogen atom ([H]) | 101.7 |
| C-C | ethyl radical ([CH2]C) + O=C(O)c1ccc2cc[c]nc2c1 | 98.4 |
| C-H | C[CH]c1ccc2ccc(C(=O)O)cc2n1 + hydrogen atom ([H]) | 86.8 |
| C-C | methyl radical ([CH3]) + [CH2]c1ccc2ccc(C(=O)O)cc2n1 | 78.7 |

CCc1ccc2ccc(C(=O)O)nc2c1:

| bond | radicals formed | bond dissociation enthalpy (kcal/mol) |
| --- | --- | --- |
| C-H | CCc1ccc2c[c]c(C(=O)O)nc2c1 + hydrogen atom ([H]) | 116.0 |
| C-H | CCc1[c]c2nc(C(=O)O)ccc2cc1 + hydrogen atom ([H]) | 114.9 |
| C-H | CCc1c[c]c2ccc(C(=O)O)nc2c1 + hydrogen atom ([H]) | 113.2 |
| C-H | CCc1ccc2[c]cc(C(=O)O)nc2c1 + hydrogen atom ([H]) | 112.9 |
| C-O | CCc1ccc2ccc([C]=O)nc2c1 + hydroxyl radical ([OH]) | 112.9 |
| C-H | CCc1[c]cc2ccc(C(=O)O)nc2c1 + hydrogen atom ([H]) | 112.9 |
| O-H | CCc1ccc2ccc(C([O])=O)nc2c1 + hydrogen atom ([H]) | 112.9 |
| C-C | ethyl radical ([CH2]C) + O=C(O)c1ccc2cc[c]cc2n1 | 103.3 |
| C-C | CCc1ccc2cc[c]nc2c1 + O=[C]O | 102.0 |
| C-H | [CH2]Cc1ccc2ccc(C(=O)O)nc2c1 + hydrogen atom ([H]) | 101.7 |
| C-H | C[CH]c1ccc2ccc(C(=O)O)nc2c1 + hydrogen atom ([H]) | 86.5 |
| C-C | methyl radical ([CH3]) + [CH2]c1ccc2ccc(C(=O)O)nc2c1 | 77.3 |